Torsional energies of OC[C@@H]1CC=CCC1 (computed, gas phase, the rest relaxed at each angle, atoms numbered as in the SMILES, hydrogens last, ±0.4 kJ/mol)

O1-C2-C3-C4 angle (degrees): torsional energy (kJ/mol)
- -150: 4.5
- -120: 14.3
- -90: 8.2
- -60: 0.0
- -30: 8.6
- 0: 21.2
- 30: 12.8
- 60: 1.4
- 90: 8.7
- 120: 21.3
- 150: 12.5
- 180: 0.3